# Molecules in contact, calculated (isolated molecules, best geometry found, against the relaxed molecules far apart, from a machine-learned potential, ±0.1 kcal/mol)

pair,interaction energy (kcal/mol),closest contact
CC=C=CC=O with methyl formate (COC=O),-4.4,O···H 2.73 Å

20
CC=C=CC=O and COC=O, interaction energy -4.4 kcal/mol
C 2.5116 -1.3462 -1.2063
C 1.3015 -1.5115 -2.0817
C 0.0780 -1.4465 -1.6338
C -1.1375 -1.2989 -1.1545
C -1.7293 0.0446 -1.0832
O -2.8086 0.2755 -0.5817
H 3.0934 -2.2672 -1.1797
H 3.1538 -0.5595 -1.6004
H 2.2165 -1.0768 -0.1961
H 1.4506 -1.7002 -3.1389
H -1.7153 -2.1287 -0.7689
H -1.1096 0.8482 -1.5109
C -1.6777 1.6658 2.1232
O -0.3717 1.8407 2.7024
C 0.6305 1.3780 1.9644
O 0.5277 0.8460 0.8903
H -1.7405 2.1818 1.1702
H -1.8828 0.6114 1.9657
H -2.3692 2.0918 2.8395
H 1.5787 1.5518 2.4804